Calculated positions (Å), a relaxed molecule. Atoms in no particular order

| atom | x (Å) | y (Å) | z (Å) |
| --- | --- | --- | --- |
| Cl1 | 2.25 | -2.11 | 0.90 |
| H2 | 1.59 | 1.11 | 0.54 |
| C3 | -2.94 | 0.48 | 1.75 |
| H4 | 2.34 | -1.97 | -1.45 |
| H5 | -2.51 | -0.12 | 2.55 |
| H6 | -3.95 | 0.14 | 1.55 |
| H7 | 0.05 | -1.19 | -0.74 |
| C8 | 0.70 | 0.58 | 0.21 |
| H9 | -2.96 | 1.53 | 2.03 |
| H10 | 3.05 | -0.55 | -0.66 |
| C11 | -0.48 | 0.95 | 0.71 |
| H12 | -0.54 | 1.75 | 1.44 |
| S13 | -2.01 | 0.26 | 0.22 |
| C14 | 0.89 | -0.50 | -0.81 |
| C15 | 2.20 | -1.24 | -0.66 |
| H16 | -0.14 | 0.67 | -2.39 |
| O17 | 1.68 | 0.09 | -3.01 |
| C18 | 0.80 | 0.13 | -2.19 |

Bonds of each atom but hydrogen, with their lengths:
Cl1: C15 1.79
C3: H5 1.09, H6 1.08, H9 1.09, S13 1.80
C8: H2 1.09, C11 1.33, C14 1.50
C11: C8 1.33, H12 1.08, S13 1.75
S13: C3 1.80, C11 1.75
C14: H7 1.09, C8 1.50, C15 1.51, C18 1.52
C15: Cl1 1.79, H4 1.08, H10 1.09, C14 1.51
O17: C18 1.20
C18: C14 1.52, H16 1.10, O17 1.20

Double bonds: C8=C11, O17=C18

SMILES: CS/C=C\[C@@H](C=O)CCl

Atoms in the order of the SMILES: C3, S13, C11, C8, C14, C18, O17, C15, Cl1